# Conformers of OB(O)CC(=S)Oc1ccccc1, computed (gas phase, atoms numbered as in the SMILES, hydrogens last, machine-learned potential, ±0.1 kcal/mol)

conformer: shape, ΔE (kcal/mol)
1: H14-O1-B2-O3 1°; O1-B2-O3-H15 -179°; O1-B2-C4-C5 -148°; B2-C4-C5-S6 -60°; C4-C5-O7-C8 -178°, 0.00
2: H14-O1-B2-O3 180°; O1-B2-O3-H15 178°; O1-B2-C4-C5 -39°; B2-C4-C5-S6 63°; C4-C5-O7-C8 178°, 2.73
3: H14-O1-B2-O3 0°; O1-B2-O3-H15 0°; O1-B2-C4-C5 -8°; B2-C4-C5-S6 -97°; C4-C5-O7-C8 -173°, 5.63
4: H14-O1-B2-O3 -177°; O1-B2-O3-H15 -178°; O1-B2-C4-C5 -143°; B2-C4-C5-S6 -79°; C4-C5-O7-C8 -12°, 6.39